# Acidities of CN(C)CNS(=O)(=O)CC1CC1, calculated (gas phase, 298.15 K, machine-learned potential, ±0.5 kcal/mol)

ion formed: atom; deprotonation enthalpy (kcal/mol)
CN(C)C[N-]S(=O)(=O)CC1CC1: N; 343.1
CN(C)CNS(=O)(=O)[CH-]C1CC1: C; 364.8